Geometry, calculated (isolated molecules, Å, at the energy minimum):

29
C9H16O3S
H 1.888 -1.635 3.076
O -0.228 2.830 -1.997
H -0.817 -2.938 2.452
O -1.446 -0.837 -1.817
H 1.370 1.184 2.413
H 0.397 -1.375 4.006
C 0.675 1.366 0.429
C -2.429 1.163 -3.248
C 0.375 -0.648 1.859
S -1.700 0.627 -1.702
H 0.767 -3.703 2.235
H 1.929 1.251 -1.264
C 0.801 -1.577 3.016
C 1.271 0.544 1.536
H -0.404 -1.953 0.167
C -0.071 1.443 -2.004
C 0.229 -2.760 2.205
H -0.297 3.079 -1.062
O 0.002 2.355 0.664
H 0.939 -0.182 -1.034
H 1.344 -2.032 0.481
H 2.258 0.178 1.244
H 0.218 1.132 -3.009
C 0.927 0.908 -0.992
H -3.465 0.835 -3.252
H -0.647 -0.301 2.026
H -1.880 0.690 -4.060
C 0.361 -1.891 0.936
H -2.368 2.248 -3.303
SMILES: C[S@@](=O)[C@@H](O)CC(=O)CC1CCC1

29
C9H16O3S
C 0.943 -0.031 2.957
S -1.666 -0.812 -2.776
C -0.006 0.207 -0.165
H -3.629 -1.961 -3.376
H 1.633 1.352 0.552
H 2.075 -0.036 -0.410
H 1.342 -1.550 1.468
C -1.714 0.826 -1.907
O -0.841 -0.538 0.305
H -1.792 1.401 -3.717
H 3.717 -1.175 2.140
O -1.345 -0.382 -4.175
C 1.397 0.296 0.384
H 0.428 0.987 -2.119
C 2.212 -0.495 3.704
H -3.943 -0.223 -3.093
H -3.713 -1.343 -1.703
H 2.113 -1.527 4.039
C 2.970 -0.416 2.361
H 0.858 1.058 2.971
H -0.014 -0.468 3.228
H -2.455 0.765 -1.114
C -3.431 -1.111 -2.729
C 1.604 -0.507 1.645
O -2.106 1.758 -2.861
C -0.334 1.099 -1.343
H 2.572 0.114 4.530
H 3.412 0.571 2.222
H -0.286 2.141 -1.018
SMILES: C[S@@](=O)[C@H](O)CC(=O)CC1CCC1